**Calculated bond lengths and angles (isolated molecules, atoms numbered as in the SMILES, hydrogens last)**

C/C(=C/F)S(C)(=O)=O

bond,length (Å)
C1-C2,1.497
C2=C3,1.329
C3-F4,1.336
C2-S5,1.777
S5-C6,1.764
S5=O7,1.430
S5=O8,1.433

angle,value (degrees)
C1-C2-C3,122.3
C1-C2-S5,116.8
C3-C2-S5,120.8
C2-C3-F4,122.8
C2-S5-C6,104.5
C2-S5-O7,109.0
C2-S5-O8,105.8
C6-S5-O7,108.3
C6-S5-O8,107.8
O7-S5-O8,120.3

C/C(=C/F)c1ccc(C)cc1

bond,length (Å)
C1-C2,1.505
C2=C3,1.334
C3-F4,1.345
C2-C5,1.476
C5:C6,1.402
C6:C7,1.387
C7:C8,1.395
C8-C9,1.502
C8:C10,1.391
C10:C11,1.390
C11:C5,1.398

angle,value (degrees)
C1-C2-C3,116.5
C1-C2-C5,118.5
C3-C2-C5,125.0
C2-C3-F4,123.9
C2-C5-C6,122.7
C2-C5-C11,119.7
C6-C5-C11,117.6
C5-C6-C7,120.8
C6-C7-C8,121.5
C7-C8-C9,120.9
C7-C8-C10,117.8
C9-C8-C10,121.3
C8-C10-C11,121.1
C10-C11-C5,121.3

C/C(=C/N(C)C)C(F)(F)F

bond,length (Å)
C1-C2,1.507
C2=C3,1.354
C3-N4,1.366
N4-C5,1.445
N4-C6,1.447
C2-C7,1.489
C7-F8,1.341
C7-F9,1.345
C7-F10,1.353

angle,value (degrees)
C1-C2-C3,119.3
C1-C2-C7,115.3
C3-C2-C7,125.5
C2-C3-N4,134.3
C3-N4-C5,124.9
C3-N4-C6,117.3
C5-N4-C6,114.9
C2-C7-F8,111.0
C2-C7-F9,113.4
C2-C7-F10,114.0
F8-C7-F9,106.3
F8-C7-F10,105.6
F9-C7-F10,106.0

C/C(=C\N(C)C)C(F)(F)F

bond,length (Å)
C1-C2,1.507
C2=C3,1.348
C3-N4,1.372
N4-C5,1.445
N4-C6,1.449
C2-C7,1.491
C7-F8,1.349
C7-F9,1.338
C7-F10,1.349

angle,value (degrees)
C1-C2-C3,130.2
C1-C2-C7,112.9
C3-C2-C7,116.8
C2-C3-N4,131.6
C3-N4-C5,122.5
C3-N4-C6,116.5
C5-N4-C6,114.1
C2-C7-F8,111.4
C2-C7-F9,114.6
C2-C7-F10,111.9
F8-C7-F9,106.6
F8-C7-F10,105.4
F9-C7-F10,106.4

C/C(=C\N(C)C)C(F)F

bond,length (Å)
C1-C2,1.497
C2=C3,1.342
C3-N4,1.397
N4-C5,1.452
N4-C6,1.456
C2-C7,1.483
C7-F8,1.368
C7-F9,1.367

angle,value (degrees)
C1-C2-C3,125.7
C1-C2-C7,117.3
C3-C2-C7,117.0
C2-C3-N4,126.2
C3-N4-C5,113.3
C3-N4-C6,115.9
C5-N4-C6,111.4
C2-C7-F8,110.9
C2-C7-F9,111.0
F8-C7-F9,105.4

C/C(=C/N(C)C)Cc1ccccc1

bond,length (Å)
C1-C2,1.498
C2=C3,1.338
C3-N4,1.421
N4-C5,1.452
N4-C6,1.458
C2-C7,1.506
C7-C8,1.509
C8:C9,1.396
C9:C10,1.389
C10:C11,1.393
C11:C12,1.389
C12:C13,1.393
C13:C8,1.392

angle,value (degrees)
C1-C2-C3,121.0
C1-C2-C7,117.0
C3-C2-C7,122.0
C2-C3-N4,124.3
C3-N4-C5,111.1
C3-N4-C6,112.0
C5-N4-C6,110.6
C2-C7-C8,111.9
C7-C8-C9,119.5
C7-C8-C13,121.8
C9-C8-C13,118.7
C8-C9-C10,120.7
C9-C10-C11,120.1
C10-C11-C12,119.6